Computed electron affinities of radicals (gas phase, 298.15 K, machine-learned potential, ±3 kJ/mol):

radical,anion,electron affinity (kJ/mol)
CC(=O)Oc1ccc(C(C)(C)C)cc1C[NH],CC(=O)Oc1ccc(C(C)(C)C)cc1C[NH-],132
[CH2]C(=O)c1cc(C(C)C)ccc1OC(C)=O,[CH2-]C(=O)c1cc(C(C)C)ccc1OC(C)=O,216
[CH2]C(=O)Oc1ccc(C(C)(C)C)cc1CN,[CH2-]C(=O)Oc1ccc(C(C)(C)C)cc1CN,220
[CH2]C(=O)Oc1ccc(C(C)C)cc1C(C)=O,[CH2-]C(=O)Oc1ccc(C(C)C)cc1C(C)=O,240